**Conformers, computed (isolated molecules, atoms numbered as in the SMILES, hydrogens last, ±0.1 kcal/mol)**

CC[C@@H]1CCCOC1

{"conformer": "1", "shape": "C1-C2-C3-C4 -63°; C2 on C3 equatorial", "delta_e_kcal_per_mol": 0.00}
{"conformer": "2", "shape": "C1-C2-C3-C4 -175°; C2 on C3 equatorial", "delta_e_kcal_per_mol": 0.13}
{"conformer": "3", "shape": "C1-C2-C3-C4 63°; C2 on C3 equatorial", "delta_e_kcal_per_mol": 1.22}
{"conformer": "4", "shape": "C1-C2-C3-C4 -59°", "delta_e_kcal_per_mol": 5.46}
{"conformer": "5", "shape": "C1-C2-C3-C4 -179°", "delta_e_kcal_per_mol": 5.55}

CC[C@@H]1CCCO[C@@H]1CN[C@@H]1CC[C@@H]2CNCC[C@@H]2C1

{"conformer": "1", "shape": "C1-C2-C3-C4 -55°; O7-C8-C9-N10 67°; C8-C9-N10-C11 -178°; C9-N10-C11-C12 180°", "delta_e_kcal_per_mol": 0.00}
{"conformer": "2", "shape": "C1-C2-C3-C4 -177°; O7-C8-C9-N10 49°; C8-C9-N10-C11 58°; C9-N10-C11-C12 -169°", "delta_e_kcal_per_mol": 0.28}
{"conformer": "3", "shape": "C1-C2-C3-C4 -68°; O7-C8-C9-N10 37°; C8-C9-N10-C11 151°; C9-N10-C11-C12 -176°", "delta_e_kcal_per_mol": 0.98}
{"conformer": "4", "shape": "C1-C2-C3-C4 -53°; O7-C8-C9-N10 -179°; C8-C9-N10-C11 172°; C9-N10-C11-C12 -173°", "delta_e_kcal_per_mol": 1.04}
{"conformer": "5", "shape": "C1-C2-C3-C4 40°; O7-C8-C9-N10 51°; C8-C9-N10-C11 -167°; C9-N10-C11-C12 -168°", "delta_e_kcal_per_mol": 1.96}

CC[C@@H]1CCCO[C@@H]1CN[C@@H]1CC[C@H]2CNCC[C@@H]2C1

{"conformer": "1", "shape": "C1-C2-C3-C4 -54°; O7-C8-C9-N10 178°; C8-C9-N10-C11 177°; C9-N10-C11-C12 -169°; C2 on C3 axial; C9 on C8 equatorial; N10 on C11 equatorial; C15 on C14 equatorial; C18 on C19 equatorial; C13 on C14 equatorial; C20 on C19 equatorial", "delta_e_kcal_per_mol": 0.00}
{"conformer": "2", "shape": "C1-C2-C3-C4 -55°; O7-C8-C9-N10 75°; C8-C9-N10-C11 -168°; C9-N10-C11-C12 -60°; C2 on C3 axial; C9 on C8 equatorial; N10 on C11 equatorial; C15 on C14 equatorial; C18 on C19 equatorial; C13 on C14 equatorial; C20 on C19 equatorial", "delta_e_kcal_per_mol": 1.92}
{"conformer": "3", "shape": "C1-C2-C3-C4 62°; O7-C8-C9-N10 78°; C8-C9-N10-C11 -74°; C9-N10-C11-C12 -133°; C2 on C3 axial; C9 on C8 equatorial; N10 on C11 equatorial; C15 on C14 equatorial; C18 on C19 equatorial; C13 on C14 equatorial; C20 on C19 equatorial", "delta_e_kcal_per_mol": 3.83}
{"conformer": "4", "shape": "C1-C2-C3-C4 63°; O7-C8-C9-N10 172°; C8-C9-N10-C11 178°; C9-N10-C11-C12 63°; C2 on C3 axial; C9 on C8 equatorial; N10 on C11 equatorial; C15 on C14 equatorial; C18 on C19 equatorial; C13 on C14 equatorial; C20 on C19 equatorial", "delta_e_kcal_per_mol": 4.13}
{"conformer": "5", "shape": "C1-C2-C3-C4 -150°; O7-C8-C9-N10 87°; C8-C9-N10-C11 -77°; C9-N10-C11-C12 91°; C2 on C3 axial; C9 on C8 equatorial; N10 on C11 equatorial; C15 on C14 equatorial; C18 on C19 equatorial; C13 on C14 equatorial; C20 on C19 equatorial", "delta_e_kcal_per_mol": 4.45}

CC[C@@H]1CCCO[C@@H]1CN[C@@H]1CC[C@H]2CNCC[C@H]2C1

{"conformer": "1", "shape": "C1-C2-C3-C4 60°; O7-C8-C9-N10 64°; C8-C9-N10-C11 -169°; C9-N10-C11-C12 -70°", "delta_e_kcal_per_mol": 0.00}
{"conformer": "2", "shape": "C1-C2-C3-C4 -143°; O7-C8-C9-N10 64°; C8-C9-N10-C11 -171°; C9-N10-C11-C12 -75°", "delta_e_kcal_per_mol": 0.82}
{"conformer": "3", "shape": "C1-C2-C3-C4 40°; O7-C8-C9-N10 39°; C8-C9-N10-C11 157°; C9-N10-C11-C12 -67°; C2 on C3 equatorial; C9 on C8 axial; N10 on C11 axial; C15 on C14 axial; C18 on C19 equatorial; C13 on C14 equatorial; C20 on C19 axial", "delta_e_kcal_per_mol": 1.49}
{"conformer": "4", "shape": "C1-C2-C3-C4 -62°; O7-C8-C9-N10 163°; C8-C9-N10-C11 92°; C9-N10-C11-C12 -169°", "delta_e_kcal_per_mol": 2.04}
{"conformer": "5", "shape": "C1-C2-C3-C4 64°; O7-C8-C9-N10 177°; C8-C9-N10-C11 -54°; C9-N10-C11-C12 -66°", "delta_e_kcal_per_mol": 2.73}

CC[C@@H]1CCCO[C@@H]1CN[C@H]1CC[C@H]2CNCC[C@@H]2C1

{"conformer": "1", "shape": "C1-C2-C3-C4 -69°; O7-C8-C9-N10 44°; C8-C9-N10-C11 101°; C9-N10-C11-C12 178°; C2 on C3 equatorial; C9 on C8 axial; N10 on C11 axial; C15 on C14 equatorial; C18 on C19 equatorial; C13 on C14 equatorial; C20 on C19 equatorial; hydrogen bond N10-H···O7 2.25 Å", "delta_e_kcal_per_mol": 0.00}
{"conformer": "2", "shape": "C1-C2-C3-C4 -171°; O7-C8-C9-N10 145°; C8-C9-N10-C11 -166°; C9-N10-C11-C12 -177°; C2 on C3 equatorial; C9 on C8 axial; N10 on C11 axial; C15 on C14 equatorial; C18 on C19 equatorial; C13 on C14 equatorial; C20 on C19 equatorial", "delta_e_kcal_per_mol": 1.38}
{"conformer": "3", "shape": "C1-C2-C3-C4 -55°; O7-C8-C9-N10 -180°; C8-C9-N10-C11 -179°; C9-N10-C11-C12 170°", "delta_e_kcal_per_mol": 2.87}
{"conformer": "4", "shape": "C1-C2-C3-C4 -54°; O7-C8-C9-N10 -179°; C8-C9-N10-C11 -176°; C9-N10-C11-C12 168°", "delta_e_kcal_per_mol": 3.88}

CC[C@@H]1CCCO[C@@H]2CC[C@H]12

{"conformer": "1", "shape": "C1-C2-C3-C4 -58°", "delta_e_kcal_per_mol": 0.00}
{"conformer": "2", "shape": "C1-C2-C3-C4 -177°", "delta_e_kcal_per_mol": 1.46}
{"conformer": "3", "shape": "C1-C2-C3-C4 -71°", "delta_e_kcal_per_mol": 1.77}
{"conformer": "4", "shape": "C1-C2-C3-C4 -157°", "delta_e_kcal_per_mol": 2.25}